## Reaction enthalpies from bond strengths (computed, isolated molecules, 298.15 K, bond dissociation enthalpies in kJ/mol, from a machine-learned potential, ±2 kJ/mol)

CCS(C)(=O)=O + CCl -> CC + CS(=O)(=O)CCl; broken C-C in CCS(C)(=O)=O 390.5, C-Cl in CCl 349.7; formed C-C in CC 376.5, C-Cl in CS(=O)(=O)CCl 344.8; ΔH 740.2 - 721.3 = 18.9 kJ/mol

CCS(C)=O + CCl -> C + CCS(=O)CCl; broken H-C in CCS(C)=O 423.1, C-Cl in CCl 349.7; formed H-C in C 438.0, C-Cl in CCS(=O)CCl 339.2; ΔH 772.8 - 777.2 = -4.4 kJ/mol

CCc1ccc(C#N)cc1 + CCl -> CCC + N#Cc1ccc(Cl)cc1; broken C-C in CCc1ccc(C#N)cc1 431.7, C-Cl in CCl 349.7; formed C-C in CCC 372.4, C-Cl in N#Cc1ccc(Cl)cc1 404.0; ΔH 781.4 - 776.4 = 5.0 kJ/mol

CCc1ccc(F)cc1 + F -> FCc1ccc(F)cc1 + C; broken C-C in CCc1ccc(F)cc1 324.7, F-H in F 570.3; formed C-F in FCc1ccc(F)cc1 413.8, C-H in C 438.0; ΔH 895.0 - 851.8 = 43.2 kJ/mol

CCc1ccc(N)cc1 + N -> NN + CCc1ccccc1; broken N-C in CCc1ccc(N)cc1 433.9, N-H in N 448.6; formed N-N in NN 273.5, C-H in CCc1ccccc1 472.3; ΔH 882.5 - 745.8 = 136.7 kJ/mol

CCc1ccccc1 + F -> CF + Cc1ccccc1; broken C-C in CCc1ccccc1 324.2, F-H in F 570.3; formed C-F in CF 461.5, C-H in Cc1ccccc1 374.7; ΔH 894.5 - 836.2 = 58.3 kJ/mol

CCc1ccco1 + F -> CF + Cc1ccco1; broken C-C in CCc1ccco1 312.3, F-H in F 570.3; formed C-F in CF 461.5, C-H in Cc1ccco1 364.0; ΔH 882.6 - 825.5 = 57.1 kJ/mol

CCc1ccncc1 + O -> CCc1ccncc1O + [H][H]; broken C-H in CCc1ccncc1 472.9, O-H in O 496.4; formed C-O in CCc1ccncc1O 466.5, H-H in [H][H] 435.4; ΔH 969.3 - 901.9 = 67.4 kJ/mol

CN(C)CCBr + F -> FCBr + CN(C)C; broken C-C in CN(C)CCBr 338.6, F-H in F 570.3; formed C-F in FCBr 458.1, C-H in CN(C)C 386.8; ΔH 908.9 - 844.9 = 64.0 kJ/mol